Bonds broken and formed (computed, gas phase, 298.15 K, bond dissociation enthalpies in kcal/mol, machine-learned potential, ±0.6 kcal/mol)

benzylcyclopentane, c1ccc(CC2CCCC2)cc1 + hydrogen fluoride, F -> fluoromethylbenzene, FCc1ccccc1 + cyclopentane, C1CCCC1; broken C-C in benzylcyclopentane, c1ccc(CC2CCCC2)cc1 74.3, F-H in hydrogen fluoride, F 136.3; formed C-F in fluoromethylbenzene, FCc1ccccc1 98.9, C-H in cyclopentane, C1CCCC1 96.1; ΔH 210.6 - 195.0 = 15.6 kcal/mol